Electron affinities of radicals (computed, gas phase, 298.15 K, from a machine-learned potential, ±2 kJ/mol)

radical: anion | electron affinity (kJ/mol)
- [CH2]C(=O)c1cc(S)nc(C=O)n1: [CH2-]C(=O)c1cc(S)nc(C=O)n1 | 259.0
- CC(=O)c1cc([S])nc(C=O)n1: CC(=O)c1cc([S-])nc(C=O)n1 | 350.4